Calculated bonds broken and formed (gas phase, 298.15 K, bond dissociation enthalpies in kJ/mol, machine-learned potential, ±2 kJ/mol):

COC1=CC(OC(C)=O)C1 + Cl -> CC(=O)OCl + COC1=CCC1; broken O-C in COC1=CC(OC(C)=O)C1 356.1, Cl-H in Cl 431.1; formed O-Cl in CC(=O)OCl 196.7, C-H in COC1=CCC1 391.0; ΔH 787.2 - 587.7 = 199.5 kJ/mol